Geometry and vibrations, computed (gas phase, Å, at the energy minimum)

**ClC/C=C/CCc1ccccc1, C11H13Cl**

25
ClC/C=C/CCc1ccccc1 C11H13Cl
C 1.250 1.019 0.575
C -0.454 -1.352 -2.010
H 0.135 -1.090 -2.880
C 1.686 1.619 2.937
C -0.841 -0.351 -1.118
C -0.396 1.070 -1.329
C -0.820 -2.676 -1.799
H 2.612 2.006 3.352
H 1.712 0.664 -1.469
H 1.123 -0.013 0.890
H -1.051 1.745 -0.775
H -0.515 -3.438 -2.503
H -1.915 0.059 0.691
H -0.480 1.327 -2.386
C -1.607 -0.708 -0.009
H 1.623 0.550 3.117
H -2.572 -2.289 1.072
H 1.333 2.342 -1.089
H -1.867 -4.049 -0.521
C -1.581 -3.020 -0.686
Cl 0.373 2.385 3.902
C 1.055 1.308 -0.879
H 1.642 2.983 1.213
C -1.976 -2.032 0.207
C 1.531 1.942 1.496

Frequencies (harmonic, cm-1): 16, 29, 62, 80, 132, 148, 235, 261, 348, 362, 411, 424, 494, 506, 580, 629, 712, 715, 761, 778, 824, 858, 861, 917, 935, 960, 988, 993, 1005, 1019, 1020, 1050, 1097, 1108, 1115, 1162, 1174, 1198, 1200, 1232, 1248, 1283, 1324, 1332, 1343, 1351, 1369, 1386, 1486, 1488, 1492, 1497, 1534, 1632, 1654, 1722, 3030, 3042, 3082, 3090, 3094, 3144, 3148, 3162, 3165, 3171, 3185, 3195, 3206
Zero-point energy: 131.9 kcal/mol
Entropy at 298.15 K (vibrations below 60 cm^-1 counted as 60): 456.9 J/(mol K)
Rotational constants (GHz): 1.423, 0.356, 0.311

**ClCC/C=C/c1ccc(Cl)cc1, C10H10Cl2**

22
ClCC/C=C/c1ccc(Cl)cc1 C10H10Cl2
Cl -1.083 4.508 -2.800
C -2.042 2.401 -1.411
H 1.536 -3.496 2.933
C 0.355 2.511 -1.688
H -2.768 0.721 -0.306
H 1.222 3.027 -2.071
C -0.914 3.036 -1.906
Cl 3.253 -2.430 1.753
H 0.841 -3.484 0.550
H 1.472 -1.099 -0.108
C 0.581 -2.637 1.189
C -1.890 1.220 -0.694
H 1.386 -1.728 2.982
C 0.550 -1.374 0.390
C 0.490 1.331 -0.972
C -0.630 0.659 -0.470
C -0.534 -0.598 0.281
H 1.481 0.939 -0.795
C 1.570 -2.586 2.342
H -0.408 -2.832 1.609
H -3.020 2.825 -1.583
H -1.449 -0.915 0.773

Frequencies (harmonic, cm-1): 19, 42, 59, 103, 131, 168, 238, 277, 316, 357, 384, 414, 460, 501, 530, 642, 678, 706, 719, 815, 828, 837, 858, 868, 962, 976, 981, 995, 1032, 1034, 1116, 1122, 1127, 1175, 1199, 1223, 1240, 1300, 1320, 1326, 1335, 1355, 1381, 1437, 1476, 1493, 1532, 1614, 1644, 1708, 3032, 3078, 3094, 3135, 3155, 3168, 3179, 3193, 3212, 3214
Zero-point energy: 108.0 kcal/mol
Entropy at 298.15 K (vibrations below 60 cm^-1 counted as 60): 458.5 J/(mol K)
Rotational constants (GHz): 2.175, 0.214, 0.197

**ClCC/C=C\c1ccc(Cl)cc1, C10H10Cl2**

22
ClCC/C=C\c1ccc(Cl)cc1 C10H10Cl2
H -0.267 2.333 2.207
H 0.898 2.666 -0.593
C 0.339 -0.994 0.063
C 1.149 0.904 1.520
H 1.402 3.561 0.845
C 0.575 3.032 0.379
C 1.250 -0.332 1.010
H 1.921 1.214 2.215
Cl -0.706 4.240 0.077
H 2.073 -0.946 1.359
H -0.981 -4.090 -0.497
C 0.065 1.905 1.260
C -0.776 -3.038 -0.634
H 0.544 -2.894 1.040
H -1.562 -0.484 -2.719
H -0.800 1.439 0.792
C -0.257 -0.333 -1.015
C 0.077 -2.359 0.223
C -1.368 -2.348 -1.684
Cl -2.430 -3.185 -2.763
C -1.109 -1.000 -1.886
H -0.037 0.708 -1.199

Frequencies (harmonic, cm-1): 31, 35, 84, 109, 148, 190, 236, 300, 302, 368, 380, 418, 461, 540, 579, 640, 692, 724, 753, 785, 789, 819, 842, 863, 966, 978, 983, 1003, 1034, 1062, 1066, 1121, 1123, 1168, 1199, 1216, 1266, 1270, 1310, 1315, 1334, 1356, 1424, 1447, 1496, 1508, 1531, 1610, 1643, 1694, 3055, 3087, 3112, 3142, 3148, 3163, 3182, 3201, 3213, 3216
Zero-point energy: 108.3 kcal/mol
Entropy at 298.15 K (vibrations below 60 cm^-1 counted as 60): 452.4 J/(mol K)
Rotational constants (GHz): 1.259, 0.287, 0.239

**Clc1ccc(/C=C\CCc2ccccc2)cc1, C16H15Cl**

32
Clc1ccc(/C=C\CCc2ccccc2)cc1 C16H15Cl
H -1.273 1.213 2.624
H 1.287 -1.866 2.210
C -1.035 2.077 -0.593
H 0.272 -1.797 -2.623
C 0.224 -2.817 0.604
C 1.069 -1.854 1.150
C -2.643 -0.148 -1.029
C -2.067 0.068 0.214
H 1.773 -0.102 -1.654
C -1.237 1.167 0.447
Cl -3.100 0.488 -3.615
C 2.524 0.201 0.930
H -1.451 2.584 -2.645
H 0.999 1.569 3.057
H 3.416 0.316 0.312
H 2.526 2.326 1.299
H -2.238 -0.645 1.010
C 0.496 -1.820 -1.566
C -1.608 1.878 -1.842
C -2.399 0.757 -2.053
H -0.720 -3.549 -1.180
H -3.267 -1.011 -1.210
C 1.641 -0.869 0.348
H -0.436 2.960 -0.419
H 1.434 1.813 0.023
H -0.206 -3.578 1.242
C 0.692 1.521 2.017
C -0.064 -2.803 -0.755
H 2.858 -0.098 1.926
C 1.341 -0.865 -1.017
C 1.804 1.560 1.013
C -0.610 1.326 1.774

Frequencies (harmonic, cm-1): 23, 44, 50, 65, 84, 120, 159, 190, 251, 286, 328, 349, 351, 371, 409, 416, 471, 492, 541, 563, 591, 628, 640, 683, 708, 723, 753, 764, 782, 806, 840, 855, 856, 880, 918, 962, 965, 982, 984, 996, 1002, 1017, 1022, 1035, 1045, 1050, 1104, 1118, 1120, 1167, 1175, 1195, 1198, 1220, 1224, 1236, 1274, 1309, 1327, 1330, 1349, 1364, 1370, 1423, 1441, 1486, 1491, 1496, 1530, 1533, 1610, 1632, 1643, 1653, 1696, 3036, 3051, 3083, 3116, 3137, 3158, 3163, 3170, 3182, 3183, 3188, 3192, 3203, 3210, 3211
Zero-point energy: 164.5 kcal/mol
Entropy at 298.15 K (vibrations below 60 cm^-1 counted as 60): 512.6 J/(mol K)
Rotational constants (GHz): 0.652, 0.335, 0.271

**Clc1ccc(/C=C/Cc2ccccc2)cc1, C15H13Cl**

29
Clc1ccc(/C=C/Cc2ccccc2)cc1 C15H13Cl
H -0.665 -3.027 0.715
H 2.882 -0.067 4.311
H -0.793 -1.607 2.739
H 2.770 -1.781 0.387
H -2.260 -0.438 -2.534
C -0.388 -0.071 -0.536
H 0.143 2.527 -0.593
C -0.575 2.248 -1.353
H -1.040 -1.836 -1.463
C 2.331 -0.539 3.510
H -0.757 4.252 -2.122
Cl -2.626 4.060 -4.255
C -0.972 0.912 -1.456
C 2.265 -1.507 1.305
C 2.977 -0.896 2.332
C 0.265 -1.410 2.625
C -1.993 2.859 -3.180
C -0.487 -1.400 -0.638
C 0.129 -2.392 0.311
C -1.074 3.223 -2.208
H 0.463 -0.525 4.569
C -1.910 0.580 -2.440
C 0.903 -1.773 1.440
H 4.033 -0.702 2.213
H 0.189 0.346 0.283
C -2.419 1.541 -3.300
H 0.782 -3.058 -0.259
H -3.145 1.279 -4.056
C 0.972 -0.798 3.655

Frequencies (harmonic, cm-1): 16, 29, 42, 55, 111, 142, 176, 199, 281, 335, 348, 352, 411, 412, 417, 479, 505, 516, 611, 629, 643, 707, 711, 716, 770, 787, 810, 836, 855, 860, 880, 934, 955, 963, 980, 988, 998, 1004, 1006, 1021, 1033, 1051, 1099, 1121, 1123, 1172, 1198, 1199, 1203, 1227, 1237, 1280, 1316, 1329, 1334, 1350, 1362, 1380, 1435, 1483, 1488, 1531, 1534, 1613, 1633, 1643, 1655, 1706, 3021, 3056, 3147, 3155, 3171, 3172, 3180, 3186, 3190, 3196, 3208, 3211, 3212
Zero-point energy: 146.3 kcal/mol
Entropy at 298.15 K (vibrations below 60 cm^-1 counted as 60): 498.0 J/(mol K)
Rotational constants (GHz): 1.339, 0.165, 0.155

**Clc1ccc(/C=C\Cc2ccccc2)cc1, C15H13Cl**

29
Clc1ccc(/C=C\Cc2ccccc2)cc1 C15H13Cl
C 0.081 2.191 -2.012
C -0.221 3.545 -2.006
H 0.565 1.751 -2.872
H -2.186 1.501 1.871
H 2.707 -4.288 -0.041
C 1.822 -2.485 0.703
H -0.049 0.351 -0.941
Cl 0.198 4.520 -3.374
C 0.641 -4.127 -0.605
C 0.737 -0.368 1.519
H -1.036 -0.297 2.816
C 1.809 -3.689 0.012
C 0.674 -1.694 0.787
H -1.390 -1.543 0.226
C -1.205 3.334 0.165
C -0.870 4.126 -0.925
H 2.732 -2.151 1.186
H -1.714 3.782 1.008
H 1.252 0.362 0.892
H 0.627 -5.067 -1.139
H -1.420 -3.683 -0.999
H -1.109 5.179 -0.942
C -0.256 1.411 -0.912
C -0.490 -2.141 0.166
C -0.889 1.972 0.202
C -0.507 -3.350 -0.526
C -0.592 0.174 1.947
C -1.267 1.188 1.388
H 1.356 -0.504 2.408

Frequencies (harmonic, cm-1): 19, 29, 48, 78, 126, 150, 218, 236, 303, 308, 364, 398, 412, 420, 437, 472, 508, 569, 606, 627, 640, 690, 710, 725, 748, 758, 818, 832, 846, 860, 863, 917, 958, 971, 989, 992, 1000, 1006, 1018, 1034, 1049, 1054, 1101, 1120, 1126, 1172, 1200, 1202, 1204, 1212, 1225, 1277, 1296, 1313, 1336, 1342, 1368, 1425, 1445, 1485, 1491, 1531, 1532, 1609, 1631, 1642, 1652, 1695, 3034, 3073, 3143, 3164, 3168, 3177, 3180, 3187, 3193, 3196, 3207, 3211, 3212
Zero-point energy: 146.7 kcal/mol
Entropy at 298.15 K (vibrations below 60 cm^-1 counted as 60): 489.7 J/(mol K)
Rotational constants (GHz): 0.934, 0.210, 0.186